Distorted molecules, computed positions (Å), displacements from the relaxed shape (Å), forces (eV/Å, ±0.009) and work on the way back, half of force times distance (eV). Atoms in the order of the SMILES, hydrogens last

Cc1ccc(NC(=O)NC(C)C)cc1

C1: at (2.02, 4.21, -0.43); moved by (-0.03, -0.01, 0.03); force (0.79, 1.72, -1.46); work (0.04)
C2: at (1.42, 3.01, 0.17); moved by (-0.03, 0.02, 0.00); force (-0.04, -1.11, 0.49); work (0.01)
C3: at (1.93, 1.71, -0.07); moved by (-0.04, -0.02, 0.00); force (1.67, 1.25, -1.23); work (0.05)
C4: at (1.41, 0.60, 0.54); moved by (-0.02, 0.01, 0.01); force (1.09, -0.95, -1.02); work (0.02)
C5: at (0.34, 0.72, 1.35); moved by (0.02, 0.02, -0.02); force (-1.85, -0.38, 1.43); work (0.04)
N6: at (-0.22, -0.43, 1.97); moved by (0.03, -0.01, -0.02); force (0.21, 0.88, 0.85); work (0.01)
C7: at (-0.69, -1.57, 1.43); moved by (0.03, 0.02, 0.03); force (-1.50, -2.42, -0.97); work (0.06)
O8: at (-1.31, -2.44, 2.07); moved by (-0.02, -0.01, 0.01); force (1.07, 1.54, -0.45); work (0.02)
N9: at (-0.46, -1.75, 0.08); moved by (0.00, -0.02, 0.02); force (-0.13, 0.71, 0.21); work (0.01)
C10: at (-1.10, -2.84, -0.65); moved by (-0.04, -0.01, 0.02); force (1.46, 0.50, -1.29); work (0.04)
C11: at (-2.57, -2.64, -0.94); moved by (-0.02, -0.03, -0.03); force (1.02, 2.94, 1.98); work (0.08)
C12: at (-0.29, -2.99, -1.97); moved by (0.01, 0.01, 0.01); force (0.25, -1.84, 0.67); work (0.00)
C13: at (-0.22, 1.96, 1.66); moved by (-0.01, -0.01, 0.04); force (2.40, 1.13, -2.05); work (0.06)
C14: at (0.36, 3.12, 1.07); moved by (0.00, 0.02, 0.03); force (-0.55, -1.03, 0.18); work (0.01)
H15: at (1.29, 4.81, -1.03); moved by (0.00, 0.02, -0.03); force (0.40, -0.53, 0.74); work (0.02)
H16: at (2.82, 3.98, -1.19); moved by (-0.02, 0.03, -0.03); force (-0.55, -0.06, 0.81); work (0.01)
H17: at (2.47, 4.90, 0.32); moved by (-0.01, 0.02, 0.02); force (-0.41, -0.62, -0.48); work (0.01)
H18: at (2.83, 1.63, -0.75); moved by (0.00, 0.01, -0.03); force (-1.26, 0.03, 0.88); work (0.01)
H19: at (1.85, -0.39, 0.34); moved by (-0.03, -0.01, -0.03); force (-0.22, 0.52, 0.19); work (0.00)
H20: at (-0.65, -0.26, 2.86); moved by (0.00, 0.03, -0.04); force (0.00, -0.07, 0.24); work (0.01)
H21: at (-0.22, -0.92, -0.46); moved by (-0.01, -0.02, 0.00); force (-0.15, -0.50, 0.26); work (-0.01)
H22: at (-0.96, -3.72, -0.06); moved by (-0.03, -0.01, -0.01); force (0.03, -0.61, 0.39); work (0.00)
H23: at (-3.00, -3.45, -1.38); moved by (-0.01, 0.01, 0.04); force (-1.16, -2.08, -1.27); work (0.03)
H24: at (-3.02, -2.43, 0.02); moved by (0.04, 0.05, -0.02); force (-0.44, -0.33, 0.19); work (0.02)
H25: at (-2.73, -1.72, -1.49); moved by (-0.02, 0.00, 0.04); force (0.05, -0.17, -0.47); work (0.01)
H26: at (0.78, -3.21, -1.77); moved by (0.03, -0.03, 0.02); force (-0.89, 0.34, -0.09); work (0.02)
H27: at (-0.39, -2.12, -2.59); moved by (0.00, -0.02, 0.01); force (0.00, 0.83, -0.39); work (0.01)
H28: at (-0.69, -3.84, -2.56); moved by (0.02, 0.00, -0.01); force (0.17, 0.45, 0.32); work (0.00)
H29: at (-1.04, 2.10, 2.28); moved by (0.03, 0.03, 0.02); force (-1.45, -0.13, 1.15); work (0.01)
H30: at (-0.08, 4.09, 1.25); moved by (-0.01, 0.02, 0.00); force (-0.01, -0.02, 0.17); work (0.00)

Sum of the work: 0.60 eV. Energy above the relaxed shape: 0.60 eV

C[SiH2]N

C1: at (-0.64, -0.95, 0.82); moved by (0.05, -0.03, 0.02); force (-0.64, -0.75, -2.30); work (0.03)
Si2: at (-0.33, 0.55, -0.29); moved by (-0.05, -0.02, -0.05); force (-0.87, 0.20, 2.02); work (0.03)
N3: at (1.31, 0.56, -0.53); moved by (-0.08, 0.03, 0.10); force (5.68, 1.52, -3.82); work (0.40)
H4: at (-0.11, -0.92, 1.74); moved by (0.01, -0.01, 0.01); force (0.72, -0.23, 0.38); work (-0.01)
H5: at (-0.47, -1.90, 0.17); moved by (-0.01, -0.06, -0.10); force (0.00, 1.41, 1.40); work (0.11)
H6: at (-1.69, -0.94, 1.07); moved by (0.06, 0.00, 0.02); force (-0.48, -0.16, 0.08); work (0.01)
H7: at (-0.52, 1.82, 0.49); moved by (-0.01, -0.01, 0.00); force (-0.32, -0.37, -0.38); work (0.00)
H8: at (-1.17, 0.48, -1.45); moved by (0.02, -0.09, -0.04); force (-0.55, 0.01, -0.60); work (-0.01)
H9: at (1.88, 1.45, -0.98); moved by (0.04, 0.08, -0.03); force (-2.38, -2.63, 1.84); work (0.18)
H10: at (1.78, -0.20, -1.11); moved by (0.00, 0.07, -0.01); force (-1.16, 1.00, 1.37); work (-0.03)

Sum of the work: 0.72 eV. Energy above the relaxed shape: 0.76 eV